Tautomeric equilibria (computed, gas phase, 298.15 K, ±1.5 kJ/mol):

tautomer A: tautomer B, ΔH (A to B) (kJ/mol), ΔG (A to B) (kJ/mol)
NN=c1o[nH][nH]c1=O: NNc1onnc1O, -36, -35
NN=c1o[nH]nc1O: NNc1onnc1O, -19, -20
N=NC1=C(O)NNO1: NNc1onnc1O, -141, -143
N=NC1ONN=C1O: NNc1onnc1O, -93, -93